Computed electron affinities of radicals (isolated molecules, 298.15 K, ±2 kJ/mol):

| radical | anion | electron affinity (kJ/mol) |
| --- | --- | --- |
| [CH2]S(=O)(=O)N1CCOC(C=O)C1 | [CH2-]S(=O)(=O)N1CCOC(C=O)C1 | 244 |
| [CH2]S(=O)(=O)N1CCOC(CN)C1 | [CH2-]S(=O)(=O)N1CCOC(CN)C1 | 232 |
| CS(=O)(=O)N1CCOC(C[NH])C1 | CS(=O)(=O)N1CCOC(C[NH-])C1 | 118 |
| [CH2]S(=O)(=O)N1CCOC(F)C1 | [CH2-]S(=O)(=O)N1CCOC(F)C1 | 235 |
| [CH2]S(=O)(=O)N1CCOC(N)C1 | [CH2-]S(=O)(=O)N1CCOC(N)C1 | 228 |
| CS(=O)(=O)N1CCOC([NH])C1 | CS(=O)(=O)N1CCOC([NH-])C1 | 176 |